Geometry (computed, isolated molecules, Å, at the energy minimum)

N#CC[C@@H](C#N)OC(F)(F)F, C5H3F3N2O

14
C5H3F3N2O
N -2.985 -1.095 0.404
C -2.067 -0.525 0.813
C -0.910 0.216 1.310
C 0.084 0.490 0.185
C 1.167 1.355 0.682
N 1.988 2.045 1.111
O 0.599 -0.771 -0.227
C 0.957 -0.852 -1.532
F 1.851 0.079 -1.859
F -0.089 -0.691 -2.339
F 1.475 -2.041 -1.730
H -0.413 -0.358 2.090
H -1.240 1.161 1.739
H -0.415 0.987 -0.647

Rotational constants (GHz): 1.267, 0.993, 0.626

CC(=O)N[C@@H]([N+](=O)[O-])[C@](C)(c1nc(Cl)ns1)C(C)C, C10H15ClN4O3S

34
C10H15ClN4O3S
C 4.024 0.340 -1.461
C 2.750 0.937 -0.928
O 2.679 2.052 -0.453
N 1.651 0.114 -1.015
C 0.346 0.625 -0.769
N -0.473 0.461 -2.039
O -0.179 -0.462 -2.781
O -1.379 1.254 -2.216
C -0.378 -0.032 0.445
C 0.566 0.151 1.638
C -0.554 -1.499 0.148
N -1.553 -1.991 -0.541
C -1.365 -3.333 -0.661
Cl -2.517 -4.253 -1.517
N -0.321 -3.916 -0.129
S 0.552 -2.731 0.609
C -1.771 0.607 0.704
C -1.716 2.122 0.878
C -2.454 -0.019 1.919
H 4.867 0.827 -0.984
H 4.075 0.525 -2.534
H 4.069 -0.735 -1.296
H 1.718 -0.747 -1.531
H 0.430 1.694 -0.599
H 0.787 1.205 1.793
H 1.516 -0.354 1.468
H 0.118 -0.255 2.542
H -2.385 0.383 -0.168
H -1.089 2.409 1.722
H -1.366 2.635 -0.014
H -2.722 2.487 1.084
H -1.976 0.291 2.849
H -2.461 -1.107 1.878
H -3.489 0.316 1.959

Rotational constants (GHz): 0.429, 0.244, 0.217

C=C[C@@H](O/C=C/CC(=O)O)SC, C8H12O3S

24
C8H12O3S
C 0.000 3.499 -1.128
C -0.159 2.544 -2.041
C 0.049 1.087 -1.792
O 0.581 0.913 -0.498
C 0.933 -0.368 -0.191
C 1.073 -0.761 1.070
C 1.527 -2.138 1.418
C 0.583 -2.839 2.361
O -0.336 -2.336 2.949
O 0.912 -4.141 2.501
S -1.494 0.148 -2.045
C -2.456 0.819 -0.680
H -0.183 4.533 -1.381
H 0.323 3.267 -0.125
H -0.487 2.783 -3.045
H 0.729 0.670 -2.542
H 1.111 -1.026 -1.035
H 0.847 -0.072 1.873
H 1.646 -2.758 0.529
H 2.502 -2.130 1.914
H 0.283 -4.512 3.132
H -1.988 0.571 0.268
H -3.435 0.350 -0.735
H -2.563 1.897 -0.777

Rotational constants (GHz): 1.553, 0.335, 0.313